## Computed enthalpies of isomers (isolated molecules, 298.15 K)

### C8H11NO3 (±0.01 eV)

| isomer | enthalpy above the lowest of these (eV) |
| --- | --- |
| COC[C@@H]1C(=O)OC[C@@H]1CC#N | 0.038 |
| COC[C@@H]1C(=O)OC[C@H]1CC#N | 0.000 |

### C6H7NO4 (±0.02 eV)

| isomer | enthalpy above the lowest of these (eV) |
| --- | --- |
| O=C[C@@H]1CC[C@@H]([N+](=O)[O-])C1=O | 4.780 |
| O=C(O)C[C@@H]1CC(=O)NC1=O | 0.000 |
| CC#CNC(C(=O)O)C(=O)O | 2.656 |

### C10H20O2 (±0.01 eV)

| isomer | enthalpy above the lowest of these (eV) |
| --- | --- |
| CO[C@@H]1CCCC[C@H](OC)CC1 | 0.000 |
| CO[C@@H]1CCCC[C@@H](OC)CC1 | 0.047 |

### C13H18O2 (±0.03 eV)

| isomer | enthalpy above the lowest of these (eV) |
| --- | --- |
| CC(=O)CC[C@@H](CO)Cc1ccccc1 | 0.000 |
| C=C(C)COCOCc1ccc(C)cc1 | 1.249 |
| COc1ccc(C[C@@H](CO)C2CC2)cc1 | 1.465 |
| COc1ccc([C@@H](CO)CC2CC2)cc1 | 1.453 |

### C13H16 (±0.02 eV)

| isomer | enthalpy above the lowest of these (eV) |
| --- | --- |
| C#CCC(C)(C)Cc1ccccc1 | 0.918 |
| C=C[C@@H]1CCC[C@H]1c1ccccc1 | 0.000 |
| Cc1ccc(C/C=C/C2CC2)cc1 | 0.771 |
| CC#CCCCCc1ccccc1 | 0.982 |
| C/C=C(\Cc1ccccc1)C1CC1 | 0.813 |

### C9H10S2 (±0.009 eV)

| isomer | enthalpy above the lowest of these (eV) |
| --- | --- |
| SC/C=C/c1cccc(S)c1 | 0.000 |
| SC/C=C\c1cccc(S)c1 | 0.079 |